**Conformers, calculated (isolated molecules, atoms numbered as in the SMILES, hydrogens last, ±0.1 kcal/mol)**

**CC(C)[C@@H]1CCC[C@H]1CO**

conformer,shape,energy above the lowest (kcal/mol)
1,C1-C2-C4-C5 -55°; C7-C8-C9-O10 -64°; C8-C9-O10-H28 -62°,0.00
2,C1-C2-C4-C5 -55°; C7-C8-C9-O10 -68°; C8-C9-O10-H28 178°,0.05
3,C1-C2-C4-C5 -177°; C7-C8-C9-O10 -178°; C8-C9-O10-H28 -59°,0.70
4,C1-C2-C4-C5 171°; C7-C8-C9-O10 -62°; C8-C9-O10-H28 60°,0.92
5,C1-C2-C4-C5 -178°; C7-C8-C9-O10 -62°; C8-C9-O10-H28 60°,1.08

**CC(C)[C@@H]1CCC[C@@H]1Cc1ccccc1**

conformer,shape,energy above the lowest (kcal/mol)
1,C1-C2-C4-C5 179°; C7-C8-C9-C10 64°; C8-C9-C10-C11 76°,0.00
2,C1-C2-C4-C5 -70°; C7-C8-C9-C10 173°; C8-C9-C10-C11 121°,3.04
3,C1-C2-C4-C5 -36°; C7-C8-C9-C10 62°; C8-C9-C10-C11 -101°,3.44

**CC(C)[C@@H]1CCC[C@@H]1F**

conformer,shape,energy above the lowest (kcal/mol)
1,C1-C2-C4-C5 177°,0.00
2,C1-C2-C4-C5 47°,2.10
3,C1-C2-C4-C5 59°,3.23
4,C1-C2-C4-C5 -164°,3.91

**CC(C)[C@@H]1CCC[C@@H]1N(C)C**

conformer,shape,energy above the lowest (kcal/mol)
1,C1-C2-C4-C5 -65°; C7-C8-N9-C10 168°,0.00
2,C1-C2-C4-C5 -49°; C7-C8-N9-C10 31°,1.98
3,C1-C2-C4-C5 67°; C7-C8-N9-C10 166°,2.39
4,C1-C2-C4-C5 -164°; C7-C8-N9-C10 40°,2.53
5,C1-C2-C4-C5 55°; C7-C8-N9-C10 -46°,3.17

**CC(C)[C@@H]1CCC[C@H]1N(C)C**

conformer,shape,energy above the lowest (kcal/mol)
1,C1-C2-C4-C5 51°; C7-C8-N9-C10 -178°,0.00
2,C1-C2-C4-C5 -178°; C7-C8-N9-C10 -173°,1.29
3,C1-C2-C4-C5 62°; C7-C8-N9-C10 49°,1.47
4,C1-C2-C4-C5 -48°; C7-C8-N9-C10 64°,1.54
5,C1-C2-C4-C5 68°; C7-C8-N9-C10 -172°,1.73

**CC(C)[C@@H]1CCC[C@@H]1OP(=O)(O)O**

conformer,shape,energy above the lowest (kcal/mol)
1,C1-C2-C4-C5 -60°; C7-C8-O9-P10 105°; C8-O9-P10-O11 53°; O9-P10-O12-H29 157°; O9-P10-O13-H30 -108°,0.00
2,C1-C2-C4-C5 -61°; C7-C8-O9-P10 88°; C8-O9-P10-O11 -56°; O9-P10-O12-H29 115°; O9-P10-O13-H30 -155°,0.10
3,C1-C2-C4-C5 -58°; C7-C8-O9-P10 90°; C8-O9-P10-O11 -49°; O9-P10-O12-H29 135°; O9-P10-O13-H30 54°,1.79
4,C1-C2-C4-C5 -59°; C7-C8-O9-P10 88°; C8-O9-P10-O11 -48°; O9-P10-O12-H29 112°; O9-P10-O13-H30 54°,1.83